Calculated proton affinities (isolated molecules, 298.15 K, machine-learned potential, ±0.02 eV):

CS(=O)(=O)C1CN(Cl)CCO1

{"ion_formed": "CS(=O)(=[OH+])C1CN(Cl)CCO1", "atom": "O", "proton_affinity_ev": 8.370}
{"ion_formed": "CS(=O)(=O)C1CN(Cl)CC[OH+]1", "atom": "O", "proton_affinity_ev": 8.121}

CS(=O)(=O)C1CN(F)CCO1

{"ion_formed": "CS(=O)(=O)C1C[NH+](F)CCO1", "atom": "N", "proton_affinity_ev": 9.090}
{"ion_formed": "CS(=O)(=[OH+])C1CN(F)CCO1", "atom": "O", "proton_affinity_ev": 8.389}
{"ion_formed": "CS(=O)(=O)C1CN(F)CC[OH+]1", "atom": "O", "proton_affinity_ev": 7.949}

CS(=O)(=O)C1CN(O)CCO1

{"ion_formed": "CS(=O)(=O)C1C[NH+](O)CCO1", "atom": "N", "proton_affinity_ev": 8.991}
{"ion_formed": "CS(=O)(=[OH+])C1CN(O)CCO1", "atom": "O", "proton_affinity_ev": 8.760}
{"ion_formed": "CS(=O)(=O)C1CN(O)CC[OH+]1", "atom": "O", "proton_affinity_ev": 8.326}